Computed acidities (gas phase, 298.15 K, from a machine-learned potential, ±0.03 eV):

COc1ccc(C2CC(=O)NC2=O)cc1

ion formed	atom	deprotonation enthalpy (eV)
COc1ccc(C2CC(=O)[N-]C2=O)cc1	N	14.752
COc1ccc([C-]2CC(=O)NC2=O)cc1	C	14.867
COc1ccc(C2[CH-]C(=O)NC2=O)cc1	C	15.402

CP(C)C1CC(=O)NC1=O

ion formed	atom	deprotonation enthalpy (eV)
CP(C)C1CC(=O)[N-]C1=O	N	14.720
CP(C)[C-]1CC(=O)NC1=O	C	15.114
CP(C)C1[CH-]C(=O)NC1=O	C	15.391

CS(=O)(=O)C1C(=O)NC(=O)C1C(F)(F)F

ion formed	atom	deprotonation enthalpy (eV)
CS(=O)(=O)C1C(=O)[N-]C(=O)C1C(F)(F)F	N	13.975
CS(=O)(=O)[C-]1C(=O)NC(=O)C1C(F)(F)F	C	14.178
CS(=O)(=O)C1C(=O)NC(=O)[C-]1C(F)(F)F	C	14.362
[CH2-]S(=O)(=O)C1C(=O)NC(=O)C1C(F)(F)F	C	15.046